# Geometry, computed (gas phase, Å, at the energy minimum)

## Cl[C@H]1[C@H]2C=CC=C[C@@H]12, C7H7Cl

15
C7H7Cl
Cl 0.10 -0.53 2.39
C -0.10 -1.40 0.89
C -0.89 -0.83 -0.25
C -1.39 0.55 -0.21
C -0.56 1.60 -0.10
C 0.88 1.44 -0.20
C 1.44 0.23 -0.39
C 0.65 -1.00 -0.35
H -0.20 -2.46 1.06
H -1.52 -1.55 -0.76
H -2.46 0.70 -0.27
H -0.97 2.60 -0.05
H 1.50 2.33 -0.21
H 2.49 0.15 -0.60
H 1.03 -1.83 -0.93

Rotational constants (GHz): 2.621, 1.644, 1.626

## ClC[C@@H]1[C@@H]2C=CC=C[C@@H]21, C8H9Cl

18
C8H9Cl
Cl -2.31 -2.16 -0.44
C -1.29 -0.82 -1.05
C -1.36 0.35 -0.13
C -0.22 1.35 -0.05
C 1.06 1.12 -0.73
C 1.84 0.06 -0.45
C 1.53 -0.83 0.65
C 0.46 -0.63 1.44
C -0.54 0.40 1.14
H -1.66 -0.57 -2.03
H -0.28 -1.22 -1.14
H -2.34 0.79 -0.04
H -0.53 2.38 0.04
H 1.38 1.85 -1.46
H 2.77 -0.08 -0.98
H 2.24 -1.61 0.90
H 0.32 -1.21 2.34
H -1.05 0.83 1.99

Rotational constants (GHz): 2.505, 1.008, 0.937

## FC(F)(F)[C@H]1[C@@H]2C=CC=C[C@@H]21, C8H7F3

18
C8H7F3
F -0.95 1.64 2.35
C -0.53 0.37 2.37
F -1.53 -0.36 2.89
F 0.49 0.30 3.24
C -0.14 -0.12 1.02
C -0.91 0.37 -0.17
C -1.12 -0.55 -1.29
C -0.08 -1.08 -1.97
C 1.28 -0.64 -1.73
C 1.56 0.32 -0.83
C 0.54 0.83 0.08
H 0.19 -1.15 1.02
H -1.70 1.08 0.04
H -2.13 -0.78 -1.58
H -0.26 -1.78 -2.78
H 2.07 -1.02 -2.37
H 2.56 0.74 -0.77
H 0.66 1.84 0.46

Rotational constants (GHz): 2.448, 0.726, 0.659